A molecule relaxed and distorted, computed positions (bohr). Atoms in the order of the SMILES, hydrogens last

**CC(=O)Oc1ccc[nH]1**

0.2259 hartree higher:
{"atoms": ["C", "C", "O", "O", "C", "C", "C", "C", "N", "H", "H", "H", "H", "H", "H", "H"],
 "positions": [[3.796, 4.398, -1.33], [1.994, 2.662, 0.146], [1.22, 3.221, 2.146], [1.114, 1.011, -1.298], [-0.519, -0.96, -0.207], [-1.842, -2.694, -1.927], [-2.971, -4.261, 0.244], [-3.005, -2.957, 2.038], [-1.776, -1.014, 2.176], [2.874, 4.822, -3.032], [4.083, 5.844, -0.44], [5.378, 2.797, -2.086], [-0.955, -3.31, -3.708], [-4.06, -6.175, -0.186], [-3.936, -3.425, 4.269], [-1.357, 0.571, 3.32]]}

Relaxed:
{"atoms": ["C", "C", "O", "O", "C", "C", "C", "C", "N", "H", "H", "H", "H", "H", "H", "H"],
 "positions": [[3.644, 4.316, -1.527], [1.892, 2.738, 0.039], [1.311, 3.164, 2.2], [1.05, 0.753, -1.322], [-0.58, -1.009, -0.33], [-1.503, -3.062, -1.6], [-3.101, -4.35, 0.139], [-3.073, -3.026, 2.367], [-1.519, -0.97, 2.065], [2.673, 4.957, -3.22], [4.281, 5.915, -0.418], [5.25, 3.177, -2.118], [-1.074, -3.561, -3.521], [-4.144, -6.055, -0.216], [-4.019, -3.36, 4.132], [-1.087, 0.378, 3.327]]}